Conformers (calculated, isolated molecules, atoms numbered as in the SMILES, hydrogens last, ±0.4 kJ/mol):

FCC/N=C/CCl:

conformer: shape | relative energy (kJ/mol)
- 1: F1-C2-C3-N4 -68°; C2-C3-N4-C5 112°; N4-C5-C6-Cl7 -125° | 0.00
- 2: F1-C2-C3-N4 69°; C2-C3-N4-C5 -115°; N4-C5-C6-Cl7 -127° | 1.99
- 3: F1-C2-C3-N4 -175°; C2-C3-N4-C5 -124°; N4-C5-C6-Cl7 -125° | 4.33

14
FCC/N=C/CCl conformer 1, 0.00 kJ/mol
F -1.457 0.214 -1.931
C -1.370 -1.061 -1.391
C -0.970 -0.963 0.059
N 0.393 -0.479 0.161
C 0.551 0.676 0.657
C 1.913 1.275 0.750
Cl 2.245 1.745 2.443
H -2.348 -1.530 -1.491
H -0.628 -1.614 -1.963
H -1.684 -0.322 0.587
H -1.012 -1.964 0.490
H -0.281 1.280 1.030
H 1.983 2.184 0.158
H 2.665 0.559 0.440

14
FCC/N=C/CCl conformer 2, 1.99 kJ/mol
F 0.462 1.687 1.666
C -0.139 2.147 0.505
C 0.183 1.210 -0.632
N -0.493 -0.058 -0.435
C 0.239 -1.073 -0.244
C -0.378 -2.415 -0.034
Cl 0.255 -3.140 1.471
H -1.213 2.189 0.679
H 0.248 3.144 0.303
H -0.192 1.659 -1.554
H 1.270 1.100 -0.712
H 1.332 -1.023 -0.228
H -0.119 -3.099 -0.838
H -1.455 -2.326 0.055

14
FCC/N=C/CCl conformer 3, 4.33 kJ/mol
F -0.960 -2.208 -2.417
C -0.799 -0.968 -1.821
C -0.545 -1.162 -0.341
N -0.488 0.145 0.286
C 0.560 0.429 0.937
C 0.692 1.753 1.611
Cl 2.184 2.559 1.044
H 0.041 -0.468 -2.302
H -1.706 -0.388 -1.981
H -1.385 -1.713 0.083
H 0.368 -1.747 -0.191
H 1.403 -0.262 1.036
H 0.790 1.643 2.687
H -0.153 2.387 1.368

FCC/N=C\CCl:

- 1: F1-C2-C3-N4 68°; C2-C3-N4-C5 -90°; N4-C5-C6-Cl7 -133° | 0.00
- 2: F1-C2-C3-N4 -69°; C2-C3-N4-C5 94°; N4-C5-C6-Cl7 116° | 0.53
- 3: F1-C2-C3-N4 69°; C2-C3-N4-C5 -100°; N4-C5-C6-Cl7 -173° | 1.41
- 4: F1-C2-C3-N4 -179°; C2-C3-N4-C5 -176°; N4-C5-C6-Cl7 110° | 6.70
- 5: F1-C2-C3-N4 -174°; C2-C3-N4-C5 -90°; N4-C5-C6-Cl7 118° | 9.36

14
FCC/N=C\CCl conformer 1, 0.00 kJ/mol
F -1.850 0.150 -0.340
C -1.387 1.163 0.495
C 0.005 0.826 0.968
N 0.940 0.891 -0.140
C 1.165 -0.139 -0.849
C 0.583 -1.517 -0.720
Cl 1.899 -2.722 -0.831
H -2.077 1.239 1.334
H -1.390 2.087 -0.080
H -0.012 -0.141 1.477
H 0.300 1.580 1.697
H 1.862 -0.021 -1.676
H 0.058 -1.687 0.210
H -0.095 -1.709 -1.547

14
FCC/N=C\CCl conformer 2, 0.53 kJ/mol
F -1.754 -0.582 -0.657
C -1.774 -0.214 0.685
C -0.477 0.470 1.036
N 0.617 -0.484 1.009
C 1.319 -0.621 -0.040
C 1.197 0.089 -1.356
Cl 2.674 1.062 -1.628
H -1.910 -1.120 1.272
H -2.618 0.459 0.829
H -0.563 0.845 2.056
H -0.333 1.330 0.377
H 2.127 -1.347 0.006
H 1.148 -0.637 -2.163
H 0.345 0.752 -1.424

14
FCC/N=C\CCl conformer 3, 1.41 kJ/mol
F 0.896 1.739 -0.473
C 0.465 1.023 -1.585
C 0.037 -0.358 -1.155
N -1.182 -0.268 -0.370
C -1.112 -0.330 0.895
C 0.135 -0.526 1.725
Cl -0.289 -0.739 3.439
H -0.368 1.567 -2.025
H 1.297 0.972 -2.286
H 0.871 -0.842 -0.639
H -0.185 -0.934 -2.053
H -2.038 -0.227 1.455
H 0.683 -1.414 1.421
H 0.789 0.338 1.650

14
FCC/N=C\CCl conformer 4, 6.70 kJ/mol
F -1.939 -2.213 1.274
C -0.702 -1.610 1.440
C -0.468 -0.646 0.300
N 0.846 -0.045 0.495
C 1.237 0.869 -0.293
C 0.496 1.430 -1.470
Cl -0.015 3.102 -1.090
H 0.060 -2.387 1.448
H -0.699 -1.091 2.396
H -1.256 0.111 0.296
H -0.518 -1.194 -0.643
H 2.210 1.312 -0.097
H 1.144 1.493 -2.340
H -0.397 0.868 -1.716

C(=C/[C@@H]1CCc2nccnc21)/c1ccccc1:

- 1: C1-C2-C3-C4 -136°; C2-C1-C12-C13 137° | 0.00
- 2: C1-C2-C3-C4 -109°; C2-C1-C12-C13 42° | 4.42
- 3: C1-C2-C3-C4 -112°; C2-C1-C12-C13 -137° | 4.49

CC(=O)O[C@@H](CO)CC1CC1:

- 1: C1-C2-O4-C5 175°; C2-O4-C5-C6 73°; O4-C5-C6-O7 -95°; C5-C6-O7-H18 46°; O4-C5-C8-C9 58°; hydrogen bond O7-H···O3 1.92 Å | 0.00
- 2: C1-C2-O4-C5 175°; C2-O4-C5-C6 72°; O4-C5-C6-O7 -95°; C5-C6-O7-H18 46°; O4-C5-C8-C9 165°; hydrogen bond O7-H···O3 1.91 Å | 2.23